Calculated conformers of CC(C)[C@@H]1CC[C@@H](C=O)C1=O (gas phase, atoms numbered as in the SMILES, hydrogens last, machine-learned potential, ±0.004 eV)

conformer: shape, energy above the lowest (eV)
1: C1-C2-C4-C5 59°; C6-C7-C8-O9 -4°, 0.000
2: C1-C2-C4-C5 -46°; C6-C7-C8-O9 -3°, 0.021
3: C1-C2-C4-C5 54°; C6-C7-C8-O9 0°, 0.033
4: C1-C2-C4-C5 -163°; C6-C7-C8-O9 -5°, 0.037
5: C1-C2-C4-C5 -57°; C6-C7-C8-O9 -6°, 0.050